Calculated bond dissociation enthalpies of CP(C)C(=O)CCC(=O)O (isolated molecules, 298.15 K, from a machine-learned potential, ±0.5 kcal/mol)

bond: radicals formed | bond dissociation enthalpy (kcal/mol)
- C-P: methyl radical, [CH3] + C[P]C(=O)CCC(=O)O | 73.6
- C-P: C[P]C + O=[C]CCC(=O)O | 65.9
- C-C: CP(C)[C]=O + [CH2]CC(=O)O | 78.7
- C-C: [CH2]C(=O)P(C)C + [CH2]C(=O)O | 82.1
- C-C: [CH2]CC(=O)P(C)C + O=[C]O | 95.0
- C-O: CP(C)C(=O)CC[C]=O + hydroxyl radical, [OH] | 110.3
- C-H: [CH2]P(C)C(=O)CCC(=O)O + hydrogen atom, [H] | 97.6
- C-H: CP(C)C(=O)[CH]CC(=O)O + hydrogen atom, [H] | 93.8
- C-H: CP(C)C(=O)C[CH]C(=O)O + hydrogen atom, [H] | 95.3
- O-H: CP(C)C(=O)CCC([O])=O + hydrogen atom, [H] | 110.6